# Tautomeric equilibria (calculated, gas phase, 298.15 K, ±0.5 kcal/mol)

tautomer A: tautomer B | ΔH (A to B) (kcal/mol) | ΔG (A to B) (kcal/mol) | B at equilibrium (%)
NC(=O)COC(O)C(N)=S: NC(=O)COC(=O)C(N)S | -5.3 | -6.0 | >99
N=C(O)COC(=O)C(N)S: NC(=O)COC(=O)C(N)S | -13.4 | -13.3 | >99
NC(=O)COC(O)=C(N)S: NC(=O)COC(=O)C(N)S | -24.5 | -23.6 | >99
N=C(S)C(O)OCC(N)=O: NC(=O)COC(=O)C(N)S | -16.0 | -16.1 | >99